**Calculated effects of one substituent (gas phase, 298.15 K, ±0.02 eV)**

Bond dissociation enthalpy

| substituent | molecule | product | bond dissociation enthalpy (eV) |
| --- | --- | --- | --- |
| mercapto | O=C(O)CCSC(=O)CS | O=C(O)CCSC(=O)[CH]S + [H] | 3.586 |
| 4-cyanophenyl | N#Cc1ccc(CC(=O)SCCC(=O)O)cc1 | N#Cc1ccc([CH]C(=O)SCCC(=O)O)cc1 + [H] | 3.648 |
| ethynyl | C#CCC(=O)SCCC(=O)O | C#C[CH]C(=O)SCCC(=O)O + [H] | 3.665 |
| methylthio | CSCC(=O)SCCC(=O)O | CS[CH]C(=O)SCCC(=O)O + [H] | 3.677 |
| dimethylphosphino | CP(C)CC(=O)SCCC(=O)O | CP(C)[CH]C(=O)SCCC(=O)O + [H] | 3.883 |
| methoxycarbonyl | COC(=O)CC(=O)SCCC(=O)O | COC(=O)[CH]C(=O)SCCC(=O)O + [H] | 4.077 |
| carboxy | O=C(O)CCSC(=O)CC(=O)O | O=C(O)[CH]C(=O)SCCC(=O)O + [H] | 4.159 |

| substituent | molecule | product | bond dissociation enthalpy (eV) |
| --- | --- | --- | --- |
| cyclopropyl | 2-cyclopropylpyridine (c1ccc(C2CC2)nc1) | [c]1ccc(C2CC2)nc1 + [H] | 4.856 |
| H | pyridine (c1ccncc1) | [c]1cccnc1 + [H] | 4.905 |
| aminomethyl | 2-aminomethylpyridine (NCc1ccccn1) | NCc1cc[c]cn1 + [H] | 4.914 |
| isopropyl | 2-isopropylpyridine (CC(C)c1ccccn1) | CC(C)c1cc[c]cn1 + [H] | 4.920 |
| methoxycarbonyl | 2-methoxycarbonylpyridine (COC(=O)c1ccccn1) | COC(=O)c1cc[c]cn1 + [H] | 4.921 |
| ethyl | 2-ethylpyridine (CCc1ccccn1) | CCc1cc[c]cn1 + [H] | 4.921 |
| benzyl | 2-benzylpyridine (c1ccc(Cc2ccccn2)cc1) | [c]1ccc(Cc2ccccc2)nc1 + [H] | 4.921 |
| tert-butyl | 2-tert-butylpyridine (CC(C)(C)c1ccccn1) | CC(C)(C)c1cc[c]cn1 + [H] | 4.922 |
| acetyl | 2-acetylpyridine (CC(=O)c1ccccn1) | CC(=O)c1cc[c]cn1 + [H] | 4.924 |
| formyl | 2-formylpyridine (O=Cc1ccccn1) | O=Cc1cc[c]cn1 + [H] | 4.926 |
| ethynyl | 2-ethynylpyridine (C#Cc1ccccn1) | C#Cc1cc[c]cn1 + [H] | 4.927 |
| vinyl | 2-vinylpyridine (C=Cc1ccccn1) | C=Cc1cc[c]cn1 + [H] | 4.927 |
| phenyl | 2-phenylpyridine (c1ccc(-c2ccccn2)cc1) | [c]1ccc(-c2ccccc2)nc1 + [H] | 4.929 |
| carbamoyl | 2-carbamoylpyridine (NC(=O)c1ccccn1) | NC(=O)c1cc[c]cn1 + [H] | 4.934 |
| trifluoromethyl | 2-trifluoromethylpyridine (FC(F)(F)c1ccccn1) | FC(F)(F)c1cc[c]cn1 + [H] | 4.938 |
| methylsulfonyl | 2-methylsulfonylpyridine (CS(=O)(=O)c1ccccn1) | CS(=O)(=O)c1cc[c]cn1 + [H] | 4.940 |
| cyano | 2-cyanopyridine (N#Cc1ccccn1) | N#Cc1cc[c]cn1 + [H] | 4.940 |
| hydroxymethyl | 2-hydroxymethylpyridine (OCc1ccccn1) | OCc1cc[c]cn1 + [H] | 4.946 |
| methylthio | 2-methylthiopyridine (CSc1ccccn1) | CSc1cc[c]cn1 + [H] | 4.947 |
| mercapto | 2-mercaptopyridine (Sc1ccccn1) | Sc1cc[c]cn1 + [H] | 4.949 |
| bromo | 2-bromopyridine (Brc1ccccn1) | Brc1cc[c]cn1 + [H] | 4.949 |
| carboxy | 2-carboxypyridine (O=C(O)c1ccccn1) | O=C(O)c1cc[c]cn1 + [H] | 4.951 |
| acetoxy | 2-acetoxypyridine (CC(=O)Oc1ccccn1) | CC(=O)Oc1cc[c]cn1 + [H] | 4.955 |
| chloro | 2-chloropyridine (Clc1ccccn1) | Clc1cc[c]cn1 + [H] | 4.955 |
| acetamido | 2-acetamidopyridine (CC(=O)Nc1ccccn1) | CC(=O)Nc1cc[c]cn1 + [H] | 4.959 |
| nitro | 2-nitropyridine (O=[N+]([O-])c1ccccn1) | O=[N+]([O-])c1cc[c]cn1 + [H] | 4.959 |
| amino | 2-aminopyridine (Nc1ccccn1) | Nc1cc[c]cn1 + [H] | 4.966 |
| dimethylamino | 2-dimethylaminopyridine (CN(C)c1ccccn1) | CN(C)c1cc[c]cn1 + [H] | 4.968 |
| methoxy | 2-methoxypyridine (COc1ccccn1) | COc1cc[c]cn1 + [H] | 4.970 |
| fluoro | 2-fluoropyridine (Fc1ccccn1) | Fc1cc[c]cn1 + [H] | 4.976 |
| hydroxy | 2-hydroxypyridine (Oc1ccccn1) | Oc1cc[c]cn1 + [H] | 4.976 |

Proton affinity

| substituent | molecule | product | proton affinity (eV) |
| --- | --- | --- | --- |
| formyl | O=CNC(=S)NC=O | O=CNC(=[SH+])NC=O | 8.760 |
| methylsulfonyl | CS(=O)(=O)NC(=S)NC=O | CS(=O)(=O)NC(=[SH+])NC=O | 8.810 |
| fluoromethyl | O=CNC(=S)NCF | O=CNC(=[SH+])NCF | 8.867 |
| H | NC(=S)NC=O | NC(=[SH+])NC=O | 8.920 |
| 2-furyl | O=CNC(=S)Nc1ccco1 | O=CNC(=[SH+])Nc1ccco1 | 9.082 |
| 2-hydroxyethyl | O=CNC(=S)NCCO | O=CNC(=[SH+])NCCO | 9.240 |